One bond to hydrogen stretched or pressed, computed positions (Å) and forces (kJ/mol/Å, ±0.9). Atoms in the order of the SMILES, hydrogens last

molecule	bond	relaxed length (Å)	length (Å)	force on H, away from its neighbour (kJ/mol/Å)	energy above the relaxed shape (kJ/mol)
CN(C)[C@](O)(C#N)Cc1ccncc1	C10–H24	1.082	0.996	372.7	14.8

CN(C)[C@](O)(C#N)Cc1ccncc1

atom x y z Fx Fy Fz
C1 0.493 -2.706 -0.698 1.2 -2.0 1.5
N2 -0.141 -1.502 -0.158 1.8 -0.6 -1.6
C3 -1.443 -1.863 0.394 0.2 -3.7 2.8
C4 0.723 -0.805 0.777 -0.4 2.3 2.1
O5 1.965 -0.547 0.177 -1.0 0.0 -0.8
C6 1.023 -1.656 1.968 -0.2 0.3 -0.8
N7 1.132 -2.351 2.886 0.2 0.1 0.0
C8 0.101 0.516 1.285 0.5 -1.0 1.0
C9 -0.076 1.516 0.179 -6.8 0.1 -4.8
C10 0.955 2.389 -0.159 -306.3 4.5 -184.3
C11 0.774 3.285 -1.208 -10.7 -3.3 -0.8
N12 -0.348 3.372 -1.924 1.9 0.6 -1.1
C13 -1.336 2.536 -1.591 1.8 1.3 1.2
C14 -1.249 1.603 -0.567 -2.6 -2.0 0.3
H15 0.621 -3.481 0.069 -0.5 1.3 -1.1
H16 -0.144 -3.099 -1.486 -0.4 0.2 -0.2
H17 1.464 -2.465 -1.116 -0.8 0.3 0.3
H18 -2.012 -2.361 -0.387 -0.1 0.3 -0.3
H19 -2.001 -0.986 0.704 -0.5 1.4 0.2
H20 -1.358 -2.548 1.249 0.0 1.9 -2.0
H21 1.780 0.000 -0.596 0.0 -0.5 -0.3
H22 -0.840 0.318 1.794 0.7 0.3 -0.8
H23 0.795 0.906 2.027 0.2 -0.1 0.1
H24 1.812 2.383 0.348 320.4 -2.7 190.3
H25 1.567 3.969 -1.481 1.1 0.7 -0.1
H26 -2.244 2.620 -2.174 -0.1 -0.4 -0.2
H27 -2.091 0.959 -0.359 0.4 0.5 -0.5